# Reaction enthalpies from bond strengths, calculated (isolated molecules, 298.15 K, bond dissociation enthalpies in kJ/mol, from a machine-learned potential, ±2 kJ/mol)

C#CC(C)CS(C)(=O)=O + O -> CC(O)CS(C)(=O)=O + C#C
Broken: C-C in C#CC(C)CS(C)(=O)=O 506.1, O-H in O 496.4
Formed: C-O in CC(O)CS(C)(=O)=O 399.4, C-H in C#C 557.2
ΔH = 1002.5 - 956.6 = 45.9 kJ/mol

C#CC(C)C[N+](=O)[O-] + C -> C#CC(C)C + C[N+](=O)[O-]
Broken: C-C in C#CC(C)C[N+](=O)[O-] 326.3, C-H in C 438.0
Formed: C-C in C#CC(C)C 326.0, C-H in C[N+](=O)[O-] 422.7
ΔH = 764.3 - 748.7 = 15.6 kJ/mol

C#CCC(C)C#C + O -> C#CCC(C#C)CO + [H][H]
Broken: C-H in C#CCC(C)C#C 430.3, O-H in O 496.4
Formed: C-O in C#CCC(C#C)CO 403.3, H-H in [H][H] 435.4
ΔH = 926.7 - 838.7 = 88.0 kJ/mol

C#CCC(C)C(=O)OC + Br -> C#CBr + COC(=O)C(C)C
Broken: C-C in C#CCC(C)C(=O)OC 526.0, Br-H in Br 364.7
Formed: C-Br in C#CBr 398.6, C-H in COC(=O)C(C)C 427.1
ΔH = 890.7 - 825.7 = 65.0 kJ/mol

C#CCC(C)C(C)(C)C + [H][H] -> C#CCCC(C)(C)C + C
Broken: C-C in C#CCC(C)C(C)(C)C 367.2, H-H in [H][H] 435.4
Formed: C-H in C#CCCC(C)(C)C 418.9, C-H in C 438.0
ΔH = 802.6 - 856.9 = -54.3 kJ/mol

C#CCC(C)C(N)=O + [H][H] -> N + C#CCC(C)C=O
Broken: N-C in C#CCC(C)C(N)=O 413.2, H-H in [H][H] 435.4
Formed: N-H in N 448.6, C-H in C#CCC(C)C=O 371.3
ΔH = 848.6 - 819.9 = 28.7 kJ/mol